**Bond dissociation enthalpies (computed, gas phase, 298.15 K, ±2 kJ/mol)**

C=CC(OC)OC(C)=O

bond	radicals formed	bond dissociation enthalpy (kJ/mol)
C-O	C=C[CH]OC(C)=O + methoxy radical, C[O]	312.3
C-O	C=C[CH]OC + CC([O])=O	314.3
C-O	C=CC([O])OC(C)=O + methyl radical, [CH3]	352.5
C-H	C=C[C](OC)OC(C)=O + hydrogen atom, [H]	363.2
C-C	C=CC(OC)O[C]=O + methyl radical, [CH3]	389.8
C-H	[CH2]OC(C=C)OC(C)=O + hydrogen atom, [H]	408.8
C-O	C=CC([O])OC + acetyl radical, C[C]=O	409.3
C-H	[CH2]C(=O)OC(C=C)OC + hydrogen atom, [H]	412.3
C-C	vinyl radical, [CH]=C + CO[CH]OC(C)=O	419.2
C-H	C=[C]C(OC)OC(C)=O + hydrogen atom, [H]	465.8
C-H	[CH]=CC(OC)OC(C)=O + hydrogen atom, [H]	467.4

C=CC(S)OC(=O)CP(C)C

bond	radicals formed	bond dissociation enthalpy (kJ/mol)
C-S	C=C[CH]OC(=O)CP(C)C + sulfanyl radical, [SH]	242.8
C-P	[CH2]C(=O)OC(S)C=C + C[P]C	292.9
C-O	C=C[CH]S + CP(C)CC([O])=O	294.2
C-P	C=CC(S)OC(=O)C[P]C + methyl radical, [CH3]	310.4
C-H	C=C[C](S)OC(=O)CP(C)C + hydrogen atom, [H]	350.7
S-H	C=CC([S])OC(=O)CP(C)C + hydrogen atom, [H]	367.9
C-C	C=CC(S)O[C]=O + [CH2]P(C)C	376.3
C-H	C=CC(S)OC(=O)[CH]P(C)C + hydrogen atom, [H]	378.1
C-O	C=CC([O])S + CP(C)C[C]=O	402.0
C-C	vinyl radical, [CH]=C + CP(C)CC(=O)O[CH]S	403.8
C-H	[CH2]P(C)CC(=O)OC(S)C=C + hydrogen atom, [H]	409.7
C-H	C=[C]C(S)OC(=O)CP(C)C + hydrogen atom, [H]	458.7
C-H	[CH]=CC(S)OC(=O)CP(C)C + hydrogen atom, [H]	469.6

C=CC([SiH3])OC(C)=O

bond	radicals formed	bond dissociation enthalpy (kJ/mol)
C-Si	C=C[CH]OC(C)=O + [SiH3]	276.8
C-O	C=C[CH][SiH3] + CC([O])=O	291.2
C-H	C=C[C]([SiH3])OC(C)=O + hydrogen atom, [H]	328.8
C-O	C=CC([O])[SiH3] + acetyl radical, C[C]=O	376.7
Si-H	C=CC([SiH2])OC(C)=O + hydrogen atom, [H]	384.4
C-C	vinyl radical, [CH]=C + CC(=O)O[CH][SiH3]	389.1
C-C	C=CC([SiH3])O[C]=O + methyl radical, [CH3]	395.2
C-H	[CH2]C(=O)OC([SiH3])C=C + hydrogen atom, [H]	413.0
C-H	C=[C]C([SiH3])OC(C)=O + hydrogen atom, [H]	456.3
C-H	[CH]=CC([SiH3])OC(C)=O + hydrogen atom, [H]	467.5